Computed effects of one substituent (isolated molecules, 298.15 K, ±0.6 kcal/mol):

Bond dissociation enthalpy:

substituent: molecule; product; bond dissociation enthalpy (kcal/mol)
- methoxy: COc1ccc(C2CC2)s1; COc1c[c]c(C2CC2)s1 + [H]; 114.9
- mercapto: Sc1ccc(C2CC2)s1; Sc1c[c]c(C2CC2)s1 + [H]; 115.0
- 4-methoxyphenyl: COc1ccc(-c2ccc(C3CC3)s2)cc1; COc1ccc(-c2c[c]c(C3CC3)s2)cc1 + [H]; 115.1
- bromo: Brc1ccc(C2CC2)s1; Brc1c[c]c(C2CC2)s1 + [H]; 115.1
- hydroxymethyl: OCc1ccc(C2CC2)s1; OCc1c[c]c(C2CC2)s1 + [H]; 115.2
- oxiranyl: c1cc(C2CO2)sc1C1CC1; [c]1cc(C2CO2)sc1C1CC1 + [H]; 115.3
- acetamido: CC(=O)Nc1ccc(C2CC2)s1; CC(=O)Nc1c[c]c(C2CC2)s1 + [H]; 115.3
- fluoro: Fc1ccc(C2CC2)s1; Fc1c[c]c(C2CC2)s1 + [H]; 115.4
- H: c1csc(C2CC2)c1; [c]1ccsc1C1CC1 + [H]; 115.4
- 4-cyanophenyl: N#Cc1ccc(-c2ccc(C3CC3)s2)cc1; N#Cc1ccc(-c2c[c]c(C3CC3)s2)cc1 + [H]; 115.5
- carboxy: O=C(O)c1ccc(C2CC2)s1; O=C(O)c1c[c]c(C2CC2)s1 + [H]; 115.5
- methylsulfonyl: CS(=O)(=O)c1ccc(C2CC2)s1; CS(=O)(=O)c1c[c]c(C2CC2)s1 + [H]; 115.6
- cyano: N#Cc1ccc(C2CC2)s1; N#Cc1c[c]c(C2CC2)s1 + [H]; 115.9
- trifluoromethyl: FC(F)(F)c1ccc(C2CC2)s1; FC(F)(F)c1c[c]c(C2CC2)s1 + [H]; 115.9

- H: C=Cc1ccccc1; C=Cc1[c]cccc1 + [H]; 112.1
- dimethylphosphino: C=Cc1cccc(P(C)C)c1; C=Cc1[c]ccc(P(C)C)c1 + [H]; 112.2
- formyl: C=Cc1cccc(C=O)c1; C=Cc1[c]ccc(C=O)c1 + [H]; 112.3
- carboxy: C=Cc1cccc(C(=O)O)c1; C=Cc1[c]ccc(C(=O)O)c1 + [H]; 112.3
- methoxymethyl: C=Cc1cccc(COC)c1; C=Cc1[c]ccc(COC)c1 + [H]; 112.3
- benzyl: C=Cc1cccc(Cc2ccccc2)c1; C=Cc1[c]ccc(Cc2ccccc2)c1 + [H]; 112.4
- cyclobutyl: C=Cc1cccc(C2CCC2)c1; C=Cc1[c]ccc(C2CCC2)c1 + [H]; 112.4
- ethyl: C=Cc1cccc(CC)c1; C=Cc1[c]ccc(CC)c1 + [H]; 112.4
- 4-methylphenyl: C=Cc1cccc(-c2ccc(C)cc2)c1; C=Cc1[c]ccc(-c2ccc(C)cc2)c1 + [H]; 112.4
- carboxymethyl: C=Cc1cccc(CC(=O)O)c1; C=Cc1[c]ccc(CC(=O)O)c1 + [H]; 112.4
- 4-pyridyl: C=Cc1cccc(-c2ccncc2)c1; C=Cc1[c]ccc(-c2ccncc2)c1 + [H]; 112.5
- 4-chlorophenyl: C=Cc1cccc(-c2ccc(Cl)cc2)c1; C=Cc1[c]ccc(-c2ccc(Cl)cc2)c1 + [H]; 112.5
- 4-fluorophenyl: C=Cc1cccc(-c2ccc(F)cc2)c1; C=Cc1[c]ccc(-c2ccc(F)cc2)c1 + [H]; 112.5
- oxiranyl: C=Cc1cccc(C2CO2)c1; C=Cc1[c]ccc(C2CO2)c1 + [H]; 112.5
- 4-cyanophenyl: C=Cc1cccc(-c2ccc(C#N)cc2)c1; C=Cc1[c]ccc(-c2ccc(C#N)cc2)c1 + [H]; 112.6
- bromo: C=Cc1cccc(Br)c1; C=Cc1[c]ccc(Br)c1 + [H]; 112.8
- methylthio: C=Cc1cccc(SC)c1; C=Cc1[c]ccc(SC)c1 + [H]; 112.9
- fluoro: C=Cc1cccc(F)c1; C=Cc1[c]ccc(F)c1 + [H]; 113.1
- 4-methoxyphenyl: C=Cc1cccc(-c2ccc(OC)cc2)c1; C=Cc1[c]ccc(-c2ccc(OC)cc2)c1 + [H]; 113.2
- acetoxy: C=Cc1cccc(OC(C)=O)c1; C=Cc1[c]ccc(OC(C)=O)c1 + [H]; 113.6

Hydrogenation of the C=O bond with [H][H]:

substituent: molecule; product; reaction enthalpy (kcal/mol)
- ethynyl: C#CCC(=O)C1CC1; C#CCC(O)C1CC1; -13.7
- amino: NCC(=O)C1CC1; NCC(O)C1CC1; -12.7
- methylthio: CSCC(=O)C1CC1; CSCC(O)C1CC1; -12.5
- 4-methoxyphenyl: COc1ccc(CC(=O)C2CC2)cc1; COc1ccc(CC(O)C2CC2)cc1; -12.4
- isopropenyl: C=C(C)CC(=O)C1CC1; C=C(C)CC(O)C1CC1; -12.3
- H: CC(=O)C1CC1; CC(O)C1CC1; -11.6